Deprotonation enthalpies, computed (isolated molecules, 298.15 K, ±2 kJ/mol):

CC(C)c1cccnc1CN:

{"ion_formed": "CC(C)c1cccnc1C[NH-]", "atom": "N", "deprotonation_enthalpy_kj_per_mol": 1622}

CC(C)c1cccnc1S:

{"ion_formed": "CC(C)c1cccnc1[S-]", "atom": "S", "deprotonation_enthalpy_kj_per_mol": 1420}

CC(C)c1ncccc1C(=O)O:

{"ion_formed": "CC(C)c1ncccc1C(=O)[O-]", "atom": "O", "deprotonation_enthalpy_kj_per_mol": 1401}